**Bond strengths (computed, isolated molecules, 298.15 K, ±0.02 eV)**

**O=C(O)CCc1cccc(C(F)(F)F)c1**

bond  radicals formed                                     bond dissociation enthalpy (eV)
C-C   [CH2]C(=O)O + [CH2]c1cccc(C(F)(F)F)c1               3.235
C-H   O=C(O)C[CH]c1cccc(C(F)(F)F)c1 + hydrogen atom, [H]  3.856
C-C   O=[C]O + [CH2]Cc1cccc(C(F)(F)F)c1                   4.065
C-H   O=C(O)[CH]Cc1cccc(C(F)(F)F)c1 + hydrogen atom, [H]  4.097
C-C   [CH2]CC(=O)O + FC(F)(F)c1c[c]ccc1                   4.507
C-O   O=[C]CCc1cccc(C(F)(F)F)c1 + hydroxyl radical, [OH]  4.765
O-H   [O]C(=O)CCc1cccc(C(F)(F)F)c1 + hydrogen atom, [H]   4.780
C-C   O=C(O)CCc1c[c]ccc1 + F[C](F)F                       4.802
C-H   O=C(O)CCc1[c]ccc(C(F)(F)F)c1 + hydrogen atom, [H]   4.896
C-H   O=C(O)CCc1c[c]cc(C(F)(F)F)c1 + hydrogen atom, [H]   4.909
C-H   O=C(O)CCc1[c]c(C(F)(F)F)ccc1 + hydrogen atom, [H]   4.928
C-H   O=C(O)CCc1cc[c]c(C(F)(F)F)c1 + hydrogen atom, [H]   4.962
C-F   O=C(O)CCc1cccc([C](F)F)c1 + fluorine atom, [F]      5.190

**CC(=O)Oc1nc(F)cs1**

bond  radicals formed                             bond dissociation enthalpy (eV)
C-O   acetyl radical, C[C]=O + [O]c1nc(F)cs1      2.662
C-C   methyl radical, [CH3] + O=[C]Oc1nc(F)cs1    4.114
C-O   CC([O])=O + Fc1cs[c]n1                      4.259
C-H   [CH2]C(=O)Oc1nc(F)cs1 + hydrogen atom, [H]  4.282
C-H   CC(=O)Oc1nc(F)[c]s1 + hydrogen atom, [H]    5.230
C-F   CC(=O)Oc1n[c]cs1 + fluorine atom, [F]       5.512

**CN(C)c1cccc(C2CC2)n1**

bond  radicals formed                                bond dissociation enthalpy (eV)
C-N   methyl radical, [CH3] + C[N]c1cccc(C2CC2)n1    3.186
C-H   [CH2]N(C)c1cccc(C2CC2)n1 + hydrogen atom, [H]  3.923
C-N   C[N]C + [c]1cccc(C2CC2)n1                      4.229
C-H   CN(C)c1cccc([C]2CC2)n1 + hydrogen atom, [H]    4.391
C-H   CN(C)c1cccc(C2[CH]C2)n1 + hydrogen atom, [H]   4.773
C-C   CN(C)c1ccc[c]n1 + [CH]1CC1                     4.778
C-H   CN(C)c1c[c]cc(C2CC2)n1 + hydrogen atom, [H]    4.841
C-H   CN(C)c1[c]ccc(C2CC2)n1 + hydrogen atom, [H]    4.844
C-H   CN(C)c1cc[c]c(C2CC2)n1 + hydrogen atom, [H]    4.958

**C=C=Cc1cccs1**

bond  radicals formed                       bond dissociation enthalpy (eV)
C-H   [CH]=C=Cc1cccs1 + hydrogen atom, [H]  3.568
C-H   C=C=[C]c1cccs1 + hydrogen atom, [H]   3.703
C-C   [CH]=C=C + [c]1cccs1                  4.358
C-H   C=C=Cc1c[c]cs1 + hydrogen atom, [H]   5.003
C-H   C=C=Cc1[c]ccs1 + hydrogen atom, [H]   5.017
C-H   C=C=Cc1cc[c]s1 + hydrogen atom, [H]   5.100